# Conformers of CC(=O)OCC(=O)/C=C\C1CCC1, computed (isolated molecules, atoms numbered as in the SMILES, hydrogens last, ±0.4 kJ/mol)

| conformer | shape | relative energy (kJ/mol) |
| --- | --- | --- |
| 1 | C1-C2-O4-C5 171°; C2-O4-C5-C6 -73°; O4-C5-C6-O7 -1°; C5-C6-C8-C9 -164°; C8-C9-C10-C11 160° | 0.0 |
| 2 | C1-C2-O4-C5 171°; C2-O4-C5-C6 -75°; O4-C5-C6-O7 1°; C5-C6-C8-C9 168°; C8-C9-C10-C11 95° | 0.3 |
| 3 | C1-C2-O4-C5 -172°; C2-O4-C5-C6 73°; O4-C5-C6-O7 2°; C5-C6-C8-C9 -180°; C8-C9-C10-C11 -176° | 5.2 |
| 4 | C1-C2-O4-C5 172°; C2-O4-C5-C6 -75°; O4-C5-C6-O7 2°; C5-C6-C8-C9 -169°; C8-C9-C10-C11 -91° | 5.2 |
| 5 | C1-C2-O4-C5 180°; C2-O4-C5-C6 -68°; O4-C5-C6-O7 159°; C5-C6-C8-C9 163°; C8-C9-C10-C11 -59° | 5.9 |